**Bonds broken and formed (computed, gas phase, 298.15 K, bond dissociation enthalpies in kJ/mol, from a machine-learned potential, ±2 kJ/mol)**

CC(=O)NC(O)C(=O)OC[N+](=O)[O-] + C → C[N+](=O)[O-] + COC(=O)C(O)NC(C)=O: ΔH 10.0 kJ/mol
  broken: N-C in CC(=O)NC(O)C(=O)OC[N+](=O)[O-] 243.9, C-H in C 438.0
  formed: N-C in C[N+](=O)[O-] 253.2, C-H in COC(=O)C(O)NC(C)=O 418.7

CC(=O)NCOC(=O)C(O)Br + C → CC(C)=O + NCOC(=O)C(O)Br: ΔH 59.8 kJ/mol
  broken: C-N in CC(=O)NCOC(=O)C(O)Br 410.7, C-H in C 438.0
  formed: C-C in CC(C)=O 352.2, N-H in NCOC(=O)C(O)Br 436.7

CC(=O)NCOC(=O)C(O)C(C)(C)C + [H][H] → CC(=O)NCOC(=O)C(O)C(C)C + C: ΔH -50.5 kJ/mol
  broken: C-C in CC(=O)NCOC(=O)C(O)C(C)(C)C 362.6, H-H in [H][H] 435.4
  formed: C-H in CC(=O)NCOC(=O)C(O)C(C)C 410.5, C-H in C 438.0

CC(=O)NCOC(=O)C(O)C(F)(F)F + ClCl → Cl + O=C(CCl)NCOC(=O)C(O)C(F)(F)F: ΔH -108.7 kJ/mol
  broken: H-C in CC(=O)NCOC(=O)C(O)C(F)(F)F 411.8, Cl-Cl in ClCl 242.0
  formed: H-Cl in Cl 431.1, C-Cl in O=C(CCl)NCOC(=O)C(O)C(F)(F)F 331.4